**Conformers (computed, isolated molecules, atoms numbered as in the SMILES, hydrogens last, ±0.004 eV)**

Oc1cc2cccc(F)c2c2nncnc12:

| conformer | shape | relative energy (eV) |
| --- | --- | --- |
| 1 | H17-O1-C2-C3 180°; hydrogen bond O1-H···N15 2.11 Å | 0.000 |
| 2 | H17-O1-C2-C3 -1° | 0.281 |

Oc1cc2n[nH]nc2c(C(F)(F)F)n1:

| conformer | shape | relative energy (eV) |
| --- | --- | --- |
| 1 | H15-O1-C2-C3 -180°; C8-C9-C10-F11 -180° | 0.000 |
| 2 | H15-O1-C2-C3 0°; C8-C9-C10-F11 180° | 0.189 |

Oc1ccc(C(F)F)c(C(F)(F)F)c1:

| conformer | shape | relative energy (eV) |
| --- | --- | --- |
| 1 | H15-O1-C2-C3 -180°; C4-C5-C6-F7 2°; C5-C9-C10-F11 -39° | 0.000 |
| 2 | H15-O1-C2-C3 0°; C4-C5-C6-F7 -120°; C5-C9-C10-F11 39° | 0.002 |

Oc1ccc(C(F)F)nc1SC1CCC1:

| conformer | shape | relative energy (eV) |
| --- | --- | --- |
| 1 | H16-O1-C2-C3 179°; C4-C5-C6-F7 -58°; N9-C10-S11-C12 84°; C10-S11-C12-C13 -60° | 0.000 |
| 2 | H16-O1-C2-C3 169°; C4-C5-C6-F7 -96°; N9-C10-S11-C12 -35°; C10-S11-C12-C13 -167° | 0.014 |
| 3 | H16-O1-C2-C3 169°; C4-C5-C6-F7 28°; N9-C10-S11-C12 -28°; C10-S11-C12-C13 -172° | 0.024 |
| 4 | H16-O1-C2-C3 170°; C4-C5-C6-F7 -73°; N9-C10-S11-C12 -39°; C10-S11-C12-C13 -163° | 0.042 |
| 5 | H16-O1-C2-C3 179°; C4-C5-C6-F7 -51°; N9-C10-S11-C12 80°; C10-S11-C12-C13 47° | 0.062 |

Oc1ccc(CC2CCOCC2)cc1OC(F)(F)F:

| conformer | shape | relative energy (eV) |
| --- | --- | --- |
| 1 | H20-O1-C2-C3 -178°; C4-C5-C6-C7 -105°; C5-C6-C7-C8 63°; C13-C14-O15-C16 -78°; C14-O15-C16-F17 63°; C6 on C7 equatorial | 0.000 |
| 2 | H20-O1-C2-C3 178°; C4-C5-C6-C7 -73°; C5-C6-C7-C8 176°; C13-C14-O15-C16 76°; C14-O15-C16-F17 55°; C6 on C7 equatorial | 0.006 |
| 3 | H20-O1-C2-C3 180°; C4-C5-C6-C7 100°; C5-C6-C7-C8 175°; C13-C14-O15-C16 -20°; C14-O15-C16-F17 69°; C6 on C7 equatorial | 0.032 |
| 4 | H20-O1-C2-C3 180°; C4-C5-C6-C7 77°; C5-C6-C7-C8 63°; C13-C14-O15-C16 2°; C14-O15-C16-F17 61°; C6 on C7 equatorial | 0.033 |

Oc1ccc(CSc2ccccc2)cn1:

| conformer | shape | relative energy (eV) |
| --- | --- | --- |
| 1 | H16-O1-C2-C3 180°; C4-C5-C6-S7 74°; C5-C6-S7-C8 61°; C6-S7-C8-C9 83° | 0.000 |
| 2 | H16-O1-C2-C3 180°; C4-C5-C6-S7 76°; C5-C6-S7-C8 59°; C6-S7-C8-C9 80° | 0.001 |
| 3 | H16-O1-C2-C3 -180°; C4-C5-C6-S7 92°; C5-C6-S7-C8 -62°; C6-S7-C8-C9 97° | 0.014 |
| 4 | H16-O1-C2-C3 -180°; C4-C5-C6-S7 74°; C5-C6-S7-C8 -178°; C6-S7-C8-C9 76° | 0.082 |
| 5 | H16-O1-C2-C3 -179°; C4-C5-C6-S7 84°; C5-C6-S7-C8 -175°; C6-S7-C8-C9 119° | 0.086 |